One bond to hydrogen stretched or pressed: calculated positions (Å) and forces (meV/Å, ±9); atoms in the order of the SMILES, hydrogens last

molecule,bond,relaxed length (Å),length (Å),"force on H, away from its neighbour (meV/Å)",energy above the relaxed shape (meV)
CC(=O)N/C=C/C(C=O)C=O,C7–H18,1.096,1.426,-4254,952

CC(=O)N/C=C/C(C=O)C=O

20
positions, forces
C -1.319 -3.711 0.041 1 5 41
C -0.799 -2.471 0.720 -8 -15 7
O -0.568 -2.420 1.910 -2 2 -21
N -0.578 -1.399 -0.113 12 3 6
C -0.083 -0.190 0.358 -9 -70 -23
C 0.140 0.878 -0.412 36 31 403
C 0.696 2.155 0.134 -207 -45 3287
C 2.171 2.265 -0.224 -1 -143 436
O 2.625 3.118 -0.942 -74 78 -63
C -0.036 3.389 -0.357 -25 55 306
O -0.974 3.350 -1.111 39 -65 5
H -2.065 -4.168 0.684 9 2 -10
H -1.750 -3.512 -0.937 -1 5 -17
H -0.495 -4.414 -0.073 0 -1 -5
H -0.795 -1.489 -1.089 -6 -8 -18
H 0.094 -0.196 1.424 -12 29 -11
H -0.065 0.854 -1.474 -4 58 -21
H 0.628 2.138 1.558 250 93 -4246
H 2.807 1.472 0.203 -17 -2 -31
H 0.351 4.346 0.025 19 -12 -25